Computed bonds broken and formed (isolated molecules, 298.15 K, bond dissociation enthalpies in kJ/mol, ±2 kJ/mol)

C[Si](C)(C)C(=O)C=CCO + [H][H] → CC=CC(=O)[Si](C)(C)C + O: ΔH -99 kJ/mol
  broken: C-O in C[Si](C)(C)C(=O)C=CCO 318, H-H in [H][H] 435
  formed: C-H in CC=CC(=O)[Si](C)(C)C 356, O-H in O 496

O=C(O)N1CCC(Br)CC1 + Br → BrBr + O=C(O)N1CCCCC1: ΔH 57 kJ/mol
  broken: Br-C in O=C(O)N1CCC(Br)CC1 299, Br-H in Br 365
  formed: Br-Br in BrBr 192, C-H in O=C(O)N1CCCCC1 415

CC(=O)Nc1nnc[nH]1 + F → CC(=O)F + Nc1nnc[nH]1: ΔH 47 kJ/mol
  broken: C-N in CC(=O)Nc1nnc[nH]1 355, F-H in F 570
  formed: C-F in CC(=O)F 509, N-H in Nc1nnc[nH]1 369